Calculated conformers (isolated molecules, atoms numbered as in the SMILES, hydrogens last, ±0.004 eV)

**O/N=C\[C@]12CCSCN[C@@H]1CCN2**

conformer: shape, energy above the lowest (eV)
1: H14-O1-N2-C3 -179°; N2-C3-C4-C5 -65°; hydrogen bond N13-H···O1 2.23 Å, 0.000
2: H14-O1-N2-C3 179°; N2-C3-C4-C5 -66°; hydrogen bond N13-H···O1 2.22 Å, 0.082
3: H14-O1-N2-C3 -177°; N2-C3-C4-C5 -57°, 0.098
4: H14-O1-N2-C3 179°; N2-C3-C4-C5 -73°; hydrogen bond N13-H···O1 2.17 Å, 0.122
5: H14-O1-N2-C3 -15°; N2-C3-C4-C5 -83°; hydrogen bond O1-H···N13 1.77 Å, 0.139

**C[C@H]1CCC[C@H](N)C[C@@H]1C**

1: C5-C6-N7-H22 55°, 0.000
2: C5-C6-N7-H22 179°, 0.064
3: C5-C6-N7-H22 177°, 0.081
4: C5-C6-N7-H22 -63°, 0.083
5: C5-C6-N7-H22 -60°, 0.110

**C[C@H]1CCC[C@@H](N)C[C@H]1C**

1: C5-C6-N7-H22 -173°, 0.000
2: C5-C6-N7-H22 64°, 0.010
3: C5-C6-N7-H22 60°, 0.046
4: C5-C6-N7-H22 65°, 0.079
5: C5-C6-N7-H22 64°, 0.106

**C=CCNS(=O)(=O)CC(N)=O**

1: C1-C2-C3-N4 -118°; C2-C3-N4-S5 -165°; C3-N4-S5-O6 -175°; N4-S5-C8-C9 -51°; S5-C8-C9-N10 -64°; hydrogen bond N10-H···O6 2.21 Å, 0.000
2: C1-C2-C3-N4 120°; C2-C3-N4-S5 163°; C3-N4-S5-O6 -53°; N4-S5-C8-C9 52°; S5-C8-C9-N10 63°; hydrogen bond N10-H···O7 2.19 Å, 0.000
3: C1-C2-C3-N4 -125°; C2-C3-N4-S5 74°; C3-N4-S5-O6 170°; N4-S5-C8-C9 -62°; S5-C8-C9-N10 -112°, 0.021
4: C1-C2-C3-N4 -120°; C2-C3-N4-S5 -155°; C3-N4-S5-O6 175°; N4-S5-C8-C9 59°; S5-C8-C9-N10 64°; hydrogen bond N10-H···O7 2.18 Å, 0.027
5: C1-C2-C3-N4 -120°; C2-C3-N4-S5 -164°; C3-N4-S5-O6 -26°; N4-S5-C8-C9 53°; S5-C8-C9-N10 57°; hydrogen bond N10-H···O7 2.13 Å, 0.041

**CC(C)(C)Cc1cccc(OC(F)(F)F)c1**

1: C1-C2-C5-C6 -61°; C2-C5-C6-C7 90°; C9-C10-O11-C12 -94°; C10-O11-C12-F13 -60°, 0.000
2: C1-C2-C5-C6 -62°; C2-C5-C6-C7 -91°; C9-C10-O11-C12 -92°; C10-O11-C12-F13 -61°, 0.009
3: C1-C2-C5-C6 60°; C2-C5-C6-C7 -91°; C9-C10-O11-C12 163°; C10-O11-C12-F13 -52°, 0.022
4: C1-C2-C5-C6 178°; C2-C5-C6-C7 -92°; C9-C10-O11-C12 180°; C10-O11-C12-F13 -61°, 0.023
5: C1-C2-C5-C6 179°; C2-C5-C6-C7 -90°; C9-C10-O11-C12 -3°; C10-O11-C12-F13 -60°, 0.028

**C[C@H](c1nnns1)C1CCCC1**

1: C1-C2-C3-N4 120°; C1-C2-C8-C9 -177°, 0.000
2: C1-C2-C3-N4 141°; C1-C2-C8-C9 62°, 0.046
3: C1-C2-C3-N4 160°; C1-C2-C8-C9 54°, 0.066
4: C1-C2-C3-N4 -29°; C1-C2-C8-C9 58°, 0.127